## Bonds broken and formed (computed, gas phase, 298.15 K, bond dissociation enthalpies in kJ/mol, ±2 kJ/mol)

NC(=O)NC(=O)O + water (O) -> NC(=O)N(O)C(=O)O + hydrogen ([H][H]); broken N-H in NC(=O)NC(=O)O 487.2, O-H in water (O) 496.4; formed N-O in NC(=O)N(O)C(=O)O 313.6, H-H in hydrogen ([H][H]) 435.4; ΔH 983.6 - 749.0 = 234.6 kJ/mol

C=CCCOCOC + hydrogen sulfide (S) -> COCOCS + propene (C=CC); broken C-C in C=CCCOCOC 304.6, S-H in hydrogen sulfide (S) 380.5; formed C-S in COCOCS 305.7, C-H in propene (C=CC) 365.6; ΔH 685.1 - 671.3 = 13.8 kJ/mol

O=CC1=NCCO1 + chlorine (ClCl) -> hydrogen chloride (Cl) + O=CC1=NC(Cl)CO1; broken H-C in O=CC1=NCCO1 338.9, Cl-Cl in chlorine (ClCl) 242.0; formed H-Cl in hydrogen chloride (Cl) 431.1, C-Cl in O=CC1=NC(Cl)CO1 272.4; ΔH 580.9 - 703.5 = -122.6 kJ/mol

NCC1CCCC1=O + hydrogen fluoride (F) -> NCC1CCC(F)C1=O + hydrogen ([H][H]); broken C-H in NCC1CCCC1=O 382.5, F-H in hydrogen fluoride (F) 570.3; formed C-F in NCC1CCC(F)C1=O 422.7, H-H in hydrogen ([H][H]) 435.4; ΔH 952.8 - 858.1 = 94.7 kJ/mol

ClCC1COOC1 + water (O) -> OC1COOC1 + chloromethane (CCl); broken C-C in ClCC1COOC1 369.2, O-H in water (O) 496.4; formed C-O in OC1COOC1 398.7, C-H in chloromethane (CCl) 414.8; ΔH 865.6 - 813.5 = 52.1 kJ/mol